**Vibrations, computed (gas phase, harmonic)**

**CC(=O)ON(C(=O)O)[S@@](C)=O, C4H7NO5S**

Vibrational wavenumbers, cm⁻¹: 56, 64, 76, 95, 102, 118, 157, 232, 257, 290, 328, 354, 381, 398, 465, 550, 577, 587, 662, 702, 736, 772, 893, 954, 976, 990, 1033, 1068, 1130, 1177, 1215, 1225, 1328, 1406, 1454, 1462, 1471, 1481, 1486, 1778, 1860, 3048, 3069, 3148, 3158, 3174, 3186, 3794
Zero-point energy: 78.5 kcal/mol
Entropy at 298.15 K (vibrations below 60 cm^-1 counted as 60): 465.3 J/(mol K)
Rotational constants (GHz): 1.204, 0.934, 0.640

**CS(=O)(=O)CNC(=O)OCN, C4H10N2O4S**

Vibrational wavenumbers, cm⁻¹: 37, 42, 64, 101, 126, 186, 200, 221, 277, 295, 341, 348, 441, 456, 464, 507, 520, 588, 693, 700, 781, 788, 811, 876, 930, 945, 970, 989, 1044, 1174, 1176, 1193, 1244, 1289, 1293, 1333, 1358, 1381, 1403, 1424, 1444, 1453, 1461, 1506, 1560, 1671, 1771, 3066, 3081, 3114, 3160, 3171, 3180, 3183, 3544, 3641, 3643
Zero-point energy: 103.9 kcal/mol
Entropy at 298.15 K (vibrations below 60 cm^-1 counted as 60): 461.1 J/(mol K)
Rotational constants (GHz): 2.203, 0.483, 0.466

**CC(=O)O[C@@H]1N[C@H]1Br, C4H6BrNO2**

Vibrational wavenumbers, cm⁻¹: 33, 56, 86, 117, 226, 295, 315, 404, 508, 603, 638, 703, 846, 904, 956, 1006, 1020, 1058, 1074, 1114, 1145, 1214, 1266, 1279, 1302, 1409, 1449, 1480, 1487, 1812, 3069, 3144, 3185, 3193, 3212, 3541
Zero-point energy: 64.5 kcal/mol
Entropy at 298.15 K (vibrations below 60 cm^-1 counted as 60): 400.4 J/(mol K)
Rotational constants (GHz): 3.669, 0.615, 0.547

**N#Cc1cccc(S(=O)(=O)NCBr)c1, C8H7BrN2O2S**

Vibrational wavenumbers, cm⁻¹: 20, 34, 53, 111, 114, 146, 204, 218, 246, 310, 338, 374, 382, 450, 463, 486, 512, 539, 562, 579, 611, 629, 694, 701, 791, 815, 867, 935, 951, 955, 1008, 1014, 1109, 1119, 1142, 1189, 1198, 1229, 1234, 1289, 1302, 1339, 1411, 1451, 1462, 1494, 1510, 1622, 1646, 2285, 3132, 3200, 3209, 3211, 3219, 3221, 3591
Zero-point energy: 91.4 kcal/mol
Entropy at 298.15 K (vibrations below 60 cm^-1 counted as 60): 486.0 J/(mol K)
Rotational constants (GHz): 0.538, 0.408, 0.299